Relaxed molecules, calculated positions (bohr). Atoms in the order of the SMILES, hydrogens last

O=CC[C@H](CF)OC(F)(F)F

O1: at (3.651, -3.775, 0.284)
C2: at (3.614, -2.404, -1.540)
C3: at (1.781, -0.267, -1.887)
C4: at (-0.159, -0.083, 0.209)
C5: at (-2.031, -2.239, 0.213)
F6: at (-3.007, -2.576, -2.193)
O7: at (-1.504, 2.264, -0.192)
C8: at (-1.730, 3.735, 1.846)
F9: at (-2.883, 2.563, 3.774)
F10: at (0.514, 4.514, 2.729)
F11: at (-3.067, 5.745, 1.230)
H12: at (4.997, -2.653, -3.081)
H13: at (0.851, -0.469, -3.716)
H14: at (2.870, 1.486, -1.975)
H15: at (0.779, -0.048, 2.041)
H16: at (-3.592, -1.824, 1.483)
H17: at (-1.082, -3.973, 0.777)

Bonds of each atom but hydrogen, with their lengths:
O1: C2 2.282
C2: O1 2.282, C3 2.837, H12 2.086
C3: C2 2.837, C4 2.862, H13 2.062, H14 2.066
C4: C3 2.862, C5 2.855, O7 2.735, H15 2.058
C5: C4 2.855, F6 2.618, H16 2.055, H17 2.056
F6: C5 2.618
O7: C4 2.735, C8 2.524
C8: O7 2.524, F9 2.534, F10 2.534, F11 2.491
F9: C8 2.534
F10: C8 2.534
F11: C8 2.491

Double bond: O1=C2

C4 [C@H]: H15, C5, O7 anticlockwise seen from C3

COC(=O)c1cccc(/C=C/C(=O)O)c1

C1: at (-3.141, 8.500, 0.084)
O2: at (-3.487, 5.848, -0.330)
C3: at (-1.401, 4.459, 0.049)
O4: at (0.600, 5.346, 0.683)
C5: at (-1.844, 1.718, -0.396)
C6: at (-4.179, 0.786, -1.200)
C7: at (-4.471, -1.789, -1.590)
C8: at (-2.456, -3.422, -1.177)
C9: at (-0.111, -2.513, -0.365)
C10: at (1.941, -4.314, 0.052)
C11: at (4.266, -3.777, 0.896)
C12: at (6.119, -5.831, 1.214)
O13: at (5.767, -8.039, 0.778)
O14: at (8.348, -4.939, 2.081)
C15: at (0.169, 0.084, 0.015)
H16: at (-4.976, 9.349, -0.242)
H17: at (-2.508, 8.844, 2.006)
H18: at (-1.748, 9.247, -1.228)
H19: at (-5.727, 2.076, -1.511)
H20: at (-6.269, -2.531, -2.213)
H21: at (-2.691, -5.430, -1.482)
H22: at (1.537, -6.281, -0.359)
H23: at (4.880, -1.890, 1.373)
H24: at (9.444, -6.388, 2.235)
H25: at (1.942, 0.886, 0.631)

Bonds of each atom but hydrogen, with their lengths:
C1: O2 2.706, H16 2.048, H17 2.053, H18 2.054
O2: C1 2.706, C3 2.535
C3: O2 2.535, O4 2.279, C5 2.812
O4: C3 2.279
C5: C3 2.812, C6 2.640, C15 2.625
C6: C5 2.640, C7 2.621, H19 2.039
C7: C6 2.621, C8 2.626, H20 2.042
C8: C7 2.626, C9 2.643, H21 2.045
C9: C8 2.643, C10 2.762, C15 2.640
C10: C9 2.762, C11 2.531, H22 2.050
C11: C10 2.531, C12 2.785, H23 2.041
C12: C11 2.785, O13 2.278, O14 2.553
O13: C12 2.278
O14: C12 2.553, H24 1.823
C15: C5 2.625, C9 2.640, H25 2.041

Double bonds: C3=O4, C10=C11, C12=O13
Aromatic bonds: C5:C6, C5:C15, C6:C7, C7:C8, C8:C9, C9:C15

C10=C11 E: C9 and C12 on opposite sides

C[Si](C)(C)N(S)C(=O)O

C1: at (-2.545, 2.739, 1.349)
Si2: at (-1.107, -0.119, -0.088)
C3: at (-2.665, -0.821, -3.156)
C4: at (-1.299, -2.916, 2.022)
N5: at (2.156, 0.494, -0.803)
S6: at (3.333, 0.408, -3.800)
C7: at (3.688, 1.085, 1.203)
O8: at (2.891, 1.245, 3.347)
O9: at (6.129, 1.448, 0.611)
H10: at (-2.322, 4.373, 0.113)
H11: at (-1.691, 3.171, 3.167)
H12: at (-4.567, 2.434, 1.627)
H13: at (-1.864, -2.477, -4.080)
H14: at (-4.665, -1.193, -2.801)
H15: at (-2.535, 0.759, -4.467)
H16: at (-3.274, -3.343, 2.443)
H17: at (-0.317, -2.577, 3.797)
H18: at (-0.479, -4.579, 1.122)
H19: at (4.193, -1.979, -3.808)
H20: at (6.939, 1.847, 2.195)

Bonds of each atom but hydrogen, with their lengths:
C1: Si2 3.507, H10 2.061, H11 2.055, H12 2.064
Si2: C1 3.507, C3 3.512, C4 3.509, N5 3.396
C3: Si2 3.512, H13 2.059, H14 2.065, H15 2.057
C4: Si2 3.509, H16 2.064, H17 2.057, H18 2.061
N5: Si2 3.396, S6 3.221, C7 2.592
S6: N5 3.221, H19 2.537
C7: N5 2.592, O8 2.293, O9 2.538
O8: C7 2.293
O9: C7 2.538, H20 1.823

Double bond: C7=O8

C=C(/C=C\[C@H]1CO1)Oc1ccccc1

C1: at (-2.921, -0.830, -3.426)
C2: at (-1.834, -1.601, -1.270)
C3: at (-2.464, -4.015, -0.104)
C4: at (-1.514, -5.103, 1.979)
C5: at (0.467, -4.189, 3.710)
C6: at (0.224, -4.715, 6.424)
O7: at (1.891, -6.179, 4.904)
O8: at (-0.068, -0.227, 0.039)
C9: at (0.681, 2.054, -0.998)
C10: at (2.680, 2.099, -2.694)
C11: at (3.496, 4.408, -3.644)
C12: at (2.317, 6.638, -2.900)
C13: at (0.317, 6.558, -1.197)
C14: at (-0.517, 4.257, -0.237)
H15: at (-4.291, -2.047, -4.315)
H16: at (-2.473, 0.951, -4.308)
H17: at (-3.923, -5.036, -1.109)
H18: at (-2.272, -6.931, 2.510)
H19: at (1.587, -2.586, 3.142)
H20: at (-1.432, -5.711, 7.096)
H21: at (1.133, -3.466, 7.763)
H22: at (3.567, 0.344, -3.244)
H23: at (5.055, 4.465, -4.960)
H24: at (2.958, 8.429, -3.637)
H25: at (-0.597, 8.286, -0.607)
H26: at (-2.065, 4.148, 1.087)

Bonds of each atom but hydrogen, with their lengths:
C1: C2 2.535, H15 2.037, H16 2.037
C2: C1 2.535, C3 2.754, O8 2.592
C3: C2 2.754, C4 2.535, H17 2.045
C4: C3 2.535, C5 2.785, H18 2.049
C5: C4 2.785, C6 2.775, O7 2.723, H19 2.036
C6: C5 2.775, O7 2.689, H20 2.046, H21 2.044
O7: C5 2.723, C6 2.689
O8: C2 2.592, C9 2.615
C9: O8 2.615, C10 2.622, C14 2.621
C10: C9 2.622, C11 2.627, H22 2.042
C11: C10 2.627, C12 2.630, H23 2.041
C12: C11 2.630, C13 2.628, H24 2.040
C13: C12 2.628, C14 2.629, H25 2.042
C14: C9 2.621, C13 2.629, H26 2.040

Double bonds: C1=C2, C3=C4
Aromatic bonds: C9:C10, C9:C14, C10:C11, C11:C12, C12:C13, C13:C14

C3=C4 Z: C2 and C5 on the same side